**Reaction enthalpies from bond strengths (computed, isolated molecules, 298.15 K, bond dissociation enthalpies in kJ/mol, machine-learned potential, ±2 kJ/mol)**

COCC(C[Si](C)(C)C)OC(C)=O + Br -> CC(=O)OBr + COCCC[Si](C)(C)C
Broken: O-C in COCC(C[Si](C)(C)C)OC(C)=O 369, Br-H in Br 365
Formed: O-Br in CC(=O)OBr 178, C-H in COCCC[Si](C)(C)C 405
ΔH = 734 - 583 = 151 kJ/mol